## Calculated bond dissociation enthalpies of C#CCCC(O)(OC)C1CO1 (isolated molecules, 298.15 K, ±2 kJ/mol)

bond,radicals formed,bond dissociation enthalpy (kJ/mol)
C-C,[C]#C + [CH2]CC(O)(OC)C1CO1,521.3
C-C,C#C[CH2] + [CH2]C(O)(OC)C1CO1,333.6
C-C,C#CC[CH2] + CO[C](O)C1CO1,370.1
C-O,C#CCC[C](OC)C1CO1 + [OH],417.6
C-O,C#CCC[C](O)C1CO1 + C[O],363.3
C-O,C#CCCC([O])(O)C1CO1 + [CH3],355.3
C-C,C#CCC[C](O)OC + [CH]1CO1,396.5
C-H,[C]#CCCC(O)(OC)C1CO1 + [H],556.9
C-H,C#C[CH]CC(O)(OC)C1CO1 + [H],376.8
C-H,C#CC[CH]C(O)(OC)C1CO1 + [H],420.7
O-H,C#CCCC([O])(OC)C1CO1 + [H],456.0
C-H,C#CCCC(O)(O[CH2])C1CO1 + [H],405.4
C-H,C#CCCC(O)(OC)[C]1CO1 + [H],442.5
C-H,C#CCCC(O)(OC)C1[CH]O1 + [H],440.4